Reaction enthalpies from bond strengths, calculated (isolated molecules, 298.15 K, bond dissociation enthalpies in kJ/mol, from a machine-learned potential, ±2 kJ/mol):

CC(C)CC(=O)Nc1cccc(Br)c1 + hydrogen, [H][H] -> methane, C + CCCC(=O)Nc1cccc(Br)c1: ΔH -45.2 kJ/mol
  broken: C-C in CC(C)CC(=O)Nc1cccc(Br)c1 372.5, H-H in hydrogen, [H][H] 435.4
  formed: C-H in methane, C 438.0, C-H in CCCC(=O)Nc1cccc(Br)c1 415.1